Distorted molecules: calculated positions (Å) and forces (eV/Å, ±0.009); atoms in the order of the SMILES, hydrogens last

CC(C)(C)c1cccc(OP(=O)(O)O)c1

Energy above the relaxed shape: 2.014 eV

atom x y z Fx Fy Fz
C1 1.654 2.758 -0.370 1.222 -0.175 -0.406
C2 0.493 1.860 0.035 -1.246 1.175 -0.053
C3 0.025 2.304 1.423 0.752 -0.578 0.632
C4 -0.722 2.215 -0.903 1.181 -3.312 -2.078
C5 0.868 0.365 0.084 -1.626 2.597 -0.644
C6 2.078 -0.097 -0.360 -0.485 3.144 0.180
C7 2.220 -1.399 -0.341 4.906 -6.002 -1.585
C8 1.304 -2.405 -0.018 0.481 3.445 0.276
C9 0.145 -1.813 0.414 -1.570 -5.169 0.057
O10 -0.846 -2.824 0.773 1.413 0.445 0.331
P11 -2.244 -2.892 0.151 -0.738 -0.292 -2.184
O12 -3.070 -1.734 0.265 -1.251 2.299 0.309
O13 -2.040 -3.281 -1.404 6.410 -4.418 7.063
O14 -2.908 -4.126 0.815 1.666 -1.711 -0.894
C15 -0.134 -0.523 0.455 -2.187 3.244 0.615
H16 1.968 2.521 -1.460 -0.266 0.655 1.836
H17 2.494 2.601 0.358 -0.362 -0.097 -0.937
H18 1.425 3.838 -0.225 -0.204 -0.760 -0.536
H19 -0.212 3.351 1.458 -0.171 0.514 -0.225
H20 -0.847 1.751 1.773 0.123 -0.032 -0.014
H21 0.858 2.153 2.121 -0.278 -0.077 0.152
H22 -0.933 3.246 -0.962 -0.350 1.193 0.573
H23 -1.596 1.574 -0.662 0.324 0.748 -0.011
H24 -0.461 1.942 -2.001 -0.285 0.232 1.626
H25 2.876 0.548 -0.723 -0.342 -0.155 0.266
H26 3.276 -1.757 -0.681 -1.914 0.355 0.550
H27 1.502 -3.430 -0.032 0.132 -1.137 -0.051
H28 -2.574 -2.909 -1.939 -5.903 4.151 -5.522
H29 -3.605 -3.920 1.393 -1.259 0.592 1.012
H30 -1.183 -0.137 0.719 1.827 -0.874 -0.336

O/C(=C/F)COC(F)(F)F

Energy above the relaxed shape: 0.169 eV

atom x y z Fx Fy Fz
O1 -1.660 0.711 1.178 0.608 0.999 -0.707
C2 -1.185 -0.411 0.559 1.547 0.675 0.161
C3 -1.966 -1.460 0.467 0.251 -1.728 -1.000
F4 -1.506 -2.649 -0.074 -0.360 1.185 0.569
C5 0.280 -0.387 0.156 0.063 -0.520 1.022
O6 0.453 0.800 -0.622 -0.546 -0.008 -0.112
C7 1.719 1.129 -0.890 0.149 -0.645 1.061
F8 2.410 1.396 0.226 0.133 -0.094 0.299
F9 1.734 2.177 -1.620 -0.202 1.814 -1.177
F10 2.367 0.178 -1.528 0.409 -0.894 -0.279
H11 -1.218 1.478 0.739 -0.599 -0.875 0.588
H12 -2.996 -1.473 0.722 -0.520 -0.124 0.246
H13 0.955 -0.313 1.056 -0.815 -0.130 -0.746
H14 0.542 -1.286 -0.415 -0.120 0.344 0.074

CO[C@](N)(O)Cc1ccc(N)cc1

Energy above the relaxed shape: 9.711 eV

atom x y z Fx Fy Fz
C1 -2.873 -3.074 0.198 3.142 -8.574 -1.792
O2 -1.592 -2.727 0.515 0.343 4.505 3.289
C3 -1.229 -1.444 0.067 4.517 0.408 2.125
N4 -2.107 -0.233 0.262 -0.796 -5.477 1.275
O5 -0.855 -1.589 -1.228 -5.401 2.566 -4.275
C6 0.386 -1.303 0.738 -5.390 4.889 -2.042
C7 0.779 0.209 0.311 -1.658 -9.807 1.718
C8 1.247 0.272 -0.891 5.681 4.070 -8.381
C9 2.032 1.640 -1.316 -5.636 -3.289 8.726
C10 1.901 2.682 -0.259 0.850 -4.759 -6.807
N11 2.185 3.946 -0.840 4.368 1.238 3.391
C12 1.442 2.155 0.915 1.887 9.719 4.396
C13 0.892 1.036 1.326 0.882 2.021 -1.359
H14 -3.689 -2.583 -0.080 -2.916 3.447 0.007
H15 -2.513 -3.567 -0.758 -2.000 -0.211 -0.118
H16 -3.057 -4.033 0.812 -0.429 1.855 -0.551
H17 -2.315 -0.188 1.259 0.123 0.693 -0.570
H18 -1.736 0.543 -0.171 1.198 1.907 -0.548
H19 -1.845 -1.213 -1.771 4.337 -1.763 1.841
H20 0.796 -2.177 0.458 2.142 -2.303 -1.815
H21 0.327 -1.318 1.753 -0.438 0.008 3.030
H22 1.360 -0.515 -1.802 -0.771 1.566 3.000
H23 2.330 1.684 -2.245 1.767 0.770 -4.580
H24 2.678 4.456 0.148 -1.266 -0.924 -3.979
H25 3.023 3.705 -1.621 -2.664 1.305 3.022
H26 1.544 3.154 1.830 -0.496 -2.857 -2.344
H27 0.457 1.099 2.222 -1.377 -1.003 3.341